**Computed reaction energies (gas phase, 298.15 K, machine-learned potential, ±0.7 kcal/mol)**

reaction	reaction enthalpy (kcal/mol)	Gibbs energy of reaction (kcal/mol)	log10 K
C=CC(Cl)OCC=C[Si](C)(C)C + water, O ⇌ C=CC(O)OCC=C[Si](C)(C)C + hydrogen chloride, Cl	1.1	1.3	-1.0
C=CC(Cl)OCC=C[Si](C)(C)C + 1,3-butadiene, C=CC=C ⇌ C=CC(Cl)OCC1CC=CCC1[Si](C)(C)C	-36.5	-21.0	15.4
C=CC(Cl)OCC=C[Si](C)(C)C + water, O ⇌ C=CC(Cl)OCC(O)C[Si](C)(C)C	-12.8	-1.6	1.2
C=CC(Cl)OCC=C[Si](C)(C)C + hydrogen, [H][H] ⇌ CCC(Cl)OCC=C[Si](C)(C)C	-32.4	-23.5	17.2
C=CC(Cl)OCC=C[Si](C)(C)C + hydrogen bromide, Br ⇌ C=CC(Cl)OCCC(Br)[Si](C)(C)C	-18.2	-7.0	5.1
C=CC(Cl)OCC=C[Si](C)(C)C + hydrogen, [H][H] ⇌ C=CC(Cl)OCCC[Si](C)(C)C	-28.6	-20.1	14.7
C=CC(Cl)OCC=C[Si](C)(C)C + bromine, BrBr ⇌ C=CC(Cl)OCC(Br)C(Br)[Si](C)(C)C	-28.4	-16.3	11.9
C=CC(Cl)OCC=C[Si](C)(C)C + bromine, BrBr ⇌ C[Si](C)(C)C=CCOC(Cl)C(Br)CBr	-27.7	-15.8	11.6
C#Cc1cccc(C(=O)NCO)c1 + chlorine, ClCl ⇌ C#Cc1ccc(Cl)c(C(=O)NCO)c1 + hydrogen chloride, Cl	-26.0	-25.4	18.6
C#Cc1cccc(C(=O)NCO)c1 + methane, C ⇌ C#Cc1cccc(C)c1 + O=CNCO	8.8	5.7	-4.2
C#Cc1cccc(C(=O)NCO)c1 ⇌ C#Cc1cccc(C(=O)NC=O)c1 + hydrogen, [H][H]	11.1	2.2	-1.6
C#Cc1cccc(C(=O)NCO)c1 + methane, C ⇌ acetylene, C#C + Cc1cccc(C(=O)NCO)c1	7.5	6.9	-5.0
C#Cc1cccc(C(=O)NCO)c1 + chlorine, ClCl ⇌ C#Cc1cccc(C(=O)NC(O)Cl)c1 + hydrogen chloride, Cl	-30.7	-29.6	21.7
C#Cc1cccc(C(=O)NCO)c1 + nitric acid, O[N+](=O)[O-] ⇌ C#Cc1ccc([N+](=O)[O-])c(C(=O)NCO)c1 + water, O	-23.7	-22.5	16.5
C#Cc1cccc(C(=O)NCO)c1 + chlorine, ClCl ⇌ C#Cc1cccc(C(=O)NCO)c1Cl + hydrogen chloride, Cl	-25.1	-24.3	17.8
C#Cc1cccc(C(=O)NCO)c1 + water, O ⇌ C#Cc1cccc(C(=O)O)c1 + NCO	5.5	3.9	-2.8
CC(=O)C1CCC(=O)O1 + methane, C ⇌ ethane, CC + O=CC1CCC(=O)O1	11.0	10.2	-7.5
CC(=O)C1CCC(=O)O1 + methylamine, CN ⇌ CN=C(C)C1CCC(=O)O1 + water, O	-2.1	-0.9	0.7
CC(=O)C1CCC(=O)O1 + methanol, CO ⇌ COC(C)(O)C1CCC(=O)O1	-11.2	2.2	-1.6
CC(=O)C1CCC(=O)O1 + hydroxylamine, NO ⇌ CC(=NO)C1CCC(=O)O1 + water, O	-11.8	-10.3	7.6
CC(=O)C1CCC(=O)O1 + chlorine, ClCl ⇌ CC(=O)C1OC(=O)CC1Cl + hydrogen chloride, Cl	-28.0	-27.1	19.8
CC(=O)C1CCC(=O)O1 + hydrogen cyanide, C#N ⇌ CC(O)(C#N)C1CCC(=O)O1	-12.8	-1.1	0.8
CC(=O)C1CCC(=O)O1 + hydrogen, [H][H] ⇌ CC(O)C1CCC(=O)O1	-17.9	-8.5	6.2
CC(=O)C1CCC(=O)O1 + water, O ⇌ CC(O)(O)C1CCC(=O)O1	-9.2	3.2	-2.3
Sc1cccc2ccc(Br)cc12 + nitric acid, O[N+](=O)[O-] ⇌ O=[N+]([O-])c1cc(Br)cc2c(S)cccc12 + water, O	-24.7	-23.3	17.1
Sc1cccc2ccc(Br)cc12 + hydrogen chloride, Cl ⇌ Sc1cccc2ccc(Cl)cc12 + hydrogen bromide, Br	1.1	1.1	-0.8
Sc1cccc2ccc(Br)cc12 + chlorine, ClCl ⇌ Sc1cc(Cl)cc2ccc(Br)cc12 + hydrogen chloride, Cl	-28.8	-28.3	20.7
Sc1cccc2ccc(Br)cc12 + chlorine, ClCl ⇌ Sc1cccc2ccc(Br)c(Cl)c12 + hydrogen chloride, Cl	-18.0	-17.2	12.6
Sc1cccc2ccc(Br)cc12 + nitric acid, O[N+](=O)[O-] ⇌ O=[N+]([O-])c1cc(S)c2cc(Br)ccc2c1 + water, O	-29.4	-27.9	20.4
NC(=O)CC=NCC=O + methane, C ⇌ formaldehyde, C=O + CCN=CCC(N)=O	9.1	7.6	-5.5
NC(=O)CC=NCC=O + hydrogen cyanide, C#N ⇌ N#CC(O)CN=CCC(N)=O	-14.4	-4.0	3.0
NC(=O)CC=NCC=O + chlorine, ClCl ⇌ NC(=O)C(Cl)C=NCC=O + hydrogen chloride, Cl	-24.1	-24.4	17.9
NC(=O)CC=NCC=O + hydrogen, [H][H] ⇌ NC(=O)CCNCC=O	-21.2	-12.4	9.1
NC(=O)CC=NCC=O + methanol, CO ⇌ COC(O)CN=CCC(N)=O	-15.4	-2.2	1.6
NC(=O)CC=NCC=O + methylamine, CN ⇌ CN=CCN=CCC(N)=O + water, O	-4.1	-3.2	2.3
NC(=O)CC=NCC=O + water, O ⇌ ammonia, N + O=CCN=CCC(=O)O	3.7	2.7	-2.0
NC(=O)CC=NCC=O + chlorine, ClCl ⇌ NC(=O)CC=NC(Cl)C=O + hydrogen chloride, Cl	-25.6	-26.1	19.1
OCc1cc(O)n[nH]1 ⇌ O=Cc1cc(O)n[nH]1 + hydrogen, [H][H]	14.6	6.4	-4.7
OCc1cc(O)n[nH]1 + chlorine, ClCl ⇌ Oc1cc(C(O)Cl)[nH]n1 + hydrogen chloride, Cl	-32.0	-31.1	22.8
OCc1cc(O)n[nH]1 + methane, C ⇌ methanol, CO + Cc1cc(O)n[nH]1	4.4	2.0	-1.4
OCc1cc(O)n[nH]1 + chlorine, ClCl ⇌ OCc1[nH]nc(O)c1Cl + hydrogen chloride, Cl	-25.4	-25.0	18.3
OCc1cc(O)n[nH]1 + nitric acid, O[N+](=O)[O-] ⇌ O=[N+]([O-])c1c(O)n[nH]c1CO + water, O	-32.0	-30.0	22.0